## Reaction enthalpies from bond strengths (computed, isolated molecules, 298.15 K, bond dissociation enthalpies in kJ/mol, from a machine-learned potential, ±1.9 kJ/mol)

N#CC(N)CC(=O)O + [H][H] -> O + N#CC(N)CC=O: ΔH 23.8 kJ/mol
  broken: O-C in N#CC(N)CC(=O)O 462.4, H-H in [H][H] 435.4
  formed: O-H in O 496.4, C-H in N#CC(N)CC=O 377.6